## Geometry, computed (isolated molecules, Å, at the energy minimum)

### COC(=O)[C@H]1C(=O)N[C@@H]1[S@@](C)=O, C6H9NO4S

21
COC(=O)[C@H]1C(=O)N[C@@H]1[S@@](C)=O C6H9NO4S
O 0.23 -1.08 2.01
H 0.59 3.30 -0.64
O -2.50 1.27 -1.38
H 2.06 -1.68 2.78
H 1.16 -2.94 1.92
O 1.66 -0.97 0.28
H -1.30 0.25 0.47
H -1.16 -1.19 -1.73
C 0.12 1.12 -0.99
H -1.91 -0.80 -3.31
C 0.06 1.91 0.95
H 1.01 0.71 -1.47
C 1.07 -2.09 2.59
O 0.08 2.40 2.04
C 0.66 -0.59 0.85
H -0.13 -0.73 -3.13
C -1.09 -0.58 -2.63
N 0.31 2.39 -0.31
H 0.59 -2.37 3.52
C -0.24 0.50 0.37
S -1.26 1.15 -2.18

Rotational constants (GHz): 1.226, 0.582, 0.466

### CP(C)c1nc(/N=C/S[C@H]2NC[C@H]3CCCC[C@H]3N2)n[nH]1, C13H23N6PS

44
CP(C)c1nc(/N=C/S[C@H]2NC[C@H]3CCCC[C@H]3N2)n[nH]1 C13H23N6PS
H 4.24 -0.43 0.90
H -5.94 -2.88 -3.79
H -1.79 -0.05 -5.11
H 1.58 2.48 4.22
H 2.76 3.08 2.14
N -1.90 -0.20 -4.12
H 2.94 1.65 0.27
H 3.40 -1.79 1.60
H 3.97 1.78 3.93
H 0.63 1.67 -0.38
C 2.16 1.39 0.99
H 1.89 -0.53 0.07
C 1.34 1.99 3.27
H 4.68 -0.54 3.35
H -3.70 -4.69 -3.85
C -2.66 -1.12 -3.50
C -3.06 -3.85 -3.57
N -1.26 0.59 -3.23
C 3.43 -0.70 1.58
H -0.90 2.80 0.93
C 2.11 -0.14 1.06
C 3.73 -0.15 2.97
H 4.66 1.67 2.32
H -5.68 -1.14 -3.76
H 2.95 -0.48 3.66
C -0.17 2.15 1.39
C 3.79 1.38 2.93
N -1.21 0.64 -0.89
H -2.25 -0.81 0.19
N 0.94 2.02 0.51
H 0.35 3.65 2.62
N 0.17 2.65 2.70
C -1.67 0.08 -2.08
N -2.53 -0.97 -2.19
C -1.60 0.07 0.20
H 1.06 0.96 3.51
S -1.19 0.60 1.78
H -5.07 -2.13 -2.42
C -5.24 -2.10 -3.49
H 1.30 -0.47 1.72
C 2.54 2.02 2.34
P -3.67 -2.34 -4.41
H -2.05 -4.07 -3.90
H -3.07 -3.73 -2.49

Rotational constants (GHz): 0.609, 0.103, 0.099

### CP(C)c1nc(/N=C/S[C@H]2NC[C@H]3CCCC[C@@H]3N2)n[nH]1, C13H23N6PS

44
CP(C)c1nc(/N=C/S[C@H]2NC[C@H]3CCCC[C@@H]3N2)n[nH]1 C13H23N6PS
H 3.92 -0.64 -2.13
N 0.23 -1.65 -0.71
H -0.25 -1.81 1.28
H -4.43 3.69 2.85
C -4.69 4.90 0.23
H -5.14 5.84 0.53
C -3.00 0.81 0.34
N -3.97 0.17 -0.30
C 0.58 -1.50 0.65
H 4.75 -3.57 -2.07
N -4.99 1.04 -0.18
H -3.69 4.81 0.66
S 0.80 0.37 1.19
H 5.60 -1.29 -0.23
H 5.78 -2.22 -2.51
C -0.81 0.93 0.97
C -4.62 2.15 0.49
C 4.94 -2.51 -1.87
C 5.31 -2.33 -0.40
H -5.95 4.61 2.96
C 4.13 -2.67 0.50
H 2.30 -3.14 -1.45
H 4.39 -2.50 1.55
P -5.76 3.53 0.81
H 6.17 -2.95 -0.15
C 1.27 -1.28 -1.65
H -5.89 0.83 -0.58
H 3.17 -0.78 0.24
C 2.91 -1.85 0.13
C 3.70 -1.71 -2.24
C -5.49 3.68 2.62
H 1.50 -0.21 -1.60
H 1.99 -2.10 1.95
N -3.35 2.03 0.84
H -0.65 -1.19 -0.87
H -0.99 1.94 1.33
H -4.62 4.87 -0.85
H -5.96 2.85 3.13
N -1.74 0.22 0.43
C 2.53 -2.07 -1.33
H 3.43 -1.87 -3.28
H 0.92 -1.51 -2.66
H 3.87 -3.73 0.41
N 1.77 -2.20 0.97

Rotational constants (GHz): 0.877, 0.083, 0.082